Effects of one substituent, computed (gas phase):

**Length of the B-C bond**

{"substituent": "dihydroxyboryl", "molecule": "C#CCBCB(O)O", "length_of_the_b_c_bond_angstrom": 1.541}
{"substituent": "H", "molecule": "C#CCBC", "length_of_the_b_c_bond_angstrom": 1.551}
{"substituent": "fluoro", "molecule": "C#CCBCF", "length_of_the_b_c_bond_angstrom": 1.554}
{"substituent": "2-furyl", "molecule": "C#CCBCc1ccco1", "length_of_the_b_c_bond_angstrom": 1.561}
{"substituent": "acetyl", "molecule": "C#CCBCC(C)=O", "length_of_the_b_c_bond_angstrom": 1.562}
{"substituent": "cyano", "molecule": "C#CCBCC#N", "length_of_the_b_c_bond_angstrom": 1.579}

**Length of the C-N bond**

{"substituent": "fluoro", "molecule": "O=C(O)N(F)[SiH3]", "length_of_the_c_n_bond_angstrom": 1.357}
{"substituent": "H", "molecule": "O=C(O)N[SiH3]", "length_of_the_c_n_bond_angstrom": 1.358}
{"substituent": "4-methoxyphenyl", "molecule": "COc1ccc(N([SiH3])C(=O)O)cc1", "length_of_the_c_n_bond_angstrom": 1.362}
{"substituent": "tert-butyl", "molecule": "CC(C)(C)N([SiH3])C(=O)O", "length_of_the_c_n_bond_angstrom": 1.367}
{"substituent": "cyano", "molecule": "N#CN([SiH3])C(=O)O", "length_of_the_c_n_bond_angstrom": 1.386}
{"substituent": "nitro", "molecule": "O=C(O)N([SiH3])[N+](=O)[O-]", "length_of_the_c_n_bond_angstrom": 1.437}

**Length of the C:O bond**

{"substituent": "nitro", "molecule": "CC(=O)Oc1cc([N+](=O)[O-])on1", "length_of_the_c_o_bond_angstrom": 1.329}
{"substituent": "hydroxy", "molecule": "CC(=O)Oc1cc(O)on1", "length_of_the_c_o_bond_angstrom": 1.332}
{"substituent": "acetoxy", "molecule": "CC(=O)Oc1cc(OC(C)=O)on1", "length_of_the_c_o_bond_angstrom": 1.335}
{"substituent": "H", "molecule": "CC(=O)Oc1ccon1", "length_of_the_c_o_bond_angstrom": 1.340}
{"substituent": "methyl", "molecule": "CC(=O)Oc1cc(C)on1", "length_of_the_c_o_bond_angstrom": 1.344}
{"substituent": "carbamoyl", "molecule": "CC(=O)Oc1cc(C(N)=O)on1", "length_of_the_c_o_bond_angstrom": 1.346}
{"substituent": "aminomethyl", "molecule": "CC(=O)Oc1cc(CN)on1", "length_of_the_c_o_bond_angstrom": 1.347}
{"substituent": "ethynyl", "molecule": "C#Cc1cc(OC(C)=O)no1", "length_of_the_c_o_bond_angstrom": 1.349}